**Calculated reaction enthalpies from bond strengths (isolated molecules, 298.15 K, bond dissociation enthalpies in kcal/mol, from a machine-learned potential, ±0.6 kcal/mol)**

COC(=O)c1cocc1-c1ccccc1 + chlorine (ClCl) -> O=C(OCCl)c1cocc1-c1ccccc1 + hydrogen chloride (Cl): ΔH -28.5 kcal/mol
  broken: C-H in COC(=O)c1cocc1-c1ccccc1 99.1, Cl-Cl in chlorine (ClCl) 57.8
  formed: C-Cl in O=C(OCCl)c1cocc1-c1ccccc1 82.4, H-Cl in hydrogen chloride (Cl) 103.0